Reaction enthalpies from bond strengths (calculated, gas phase, 298.15 K, bond dissociation enthalpies in kJ/mol, ±2 kJ/mol):

CCC1CCCC(C=O)O1 + Br -> CCC1CCCC(Br)O1 + C=O
Broken: C-C in CCC1CCCC(C=O)O1 335, Br-H in Br 365
Formed: C-Br in CCC1CCCC(Br)O1 299, C-H in C=O 368
ΔH = 700 - 667 = 33 kJ/mol

CCC1CCCC(O)O1 + Cl -> CC(Cl)C1CCCC(O)O1 + [H][H]
Broken: C-H in CCC1CCCC(O)O1 421, Cl-H in Cl 431
Formed: C-Cl in CC(Cl)C1CCCC(O)O1 357, H-H in [H][H] 435
ΔH = 852 - 792 = 60 kJ/mol

CCC1CCCC(OC)O1 + CCl -> COC + CCC1CCCC(Cl)O1
Broken: O-C in CCC1CCCC(OC)O1 381, C-Cl in CCl 350
Formed: O-C in COC 349, C-Cl in CCC1CCCC(Cl)O1 355
ΔH = 731 - 704 = 27 kJ/mol